# Computed deprotonation enthalpies of CC(C)(N)CC(F)(F)F (gas phase, 298.15 K, ±0.5 kcal/mol)

ion formed: atom; deprotonation enthalpy (kcal/mol)
CC(C)([NH-])CC(F)(F)F: N; 385.7